**Bond lengths and angles, computed (gas phase, atoms numbered as in the SMILES, hydrogens last)**

COc1cnc(Cl)cc1[Si](C)(C)C:

bond: length (Å)
- C1-O2: 1.417
- O2-C3: 1.361
- C3:C4: 1.389
- C4:N5: 1.343
- N5:C6: 1.311
- C6-Cl7: 1.737
- C6:C8: 1.396
- C8:C9: 1.388
- C9-Si10: 1.888
- Si10-C11: 1.867
- Si10-C12: 1.864
- Si10-C13: 1.864
- C9:C3: 1.405
- C1-H14: 1.091
- C1-H15: 1.085
- C1-H16: 1.091
- C4-H17: 1.080
- C8-H18: 1.080
- C11-H19: 1.091
- C11-H20: 1.091
- C11-H21: 1.091
- C12-H22: 1.089
- C12-H23: 1.091
- C12-H24: 1.091
- C13-H25: 1.091
- C13-H26: 1.091
- C13-H27: 1.089

angle: value (degrees)
- C1-O2-C3: 117.1
- O2-C3-C4: 123.9
- O2-C3-C9: 116.0
- C4-C3-C9: 120.1
- C3-C4-N5: 122.6
- C4-N5-C6: 117.3
- N5-C6-Cl7: 117.0
- N5-C6-C8: 124.5
- Cl7-C6-C8: 118.6
- C6-C8-C9: 119.3
- C8-C9-Si10: 121.8
- C8-C9-C3: 116.3
- Si10-C9-C3: 121.9
- C9-Si10-C11: 107.4

F/C=C/C=N/c1ccc(F)cc1:

bond: length (Å)
- F1-C2: 1.333
- C2=C3: 1.331
- C3-C4: 1.449
- C4=N5: 1.278
- N5-C6: 1.410
- C6:C7: 1.395
- C7:C8: 1.387
- C8:C9: 1.384
- C9-F10: 1.344
- C9:C11: 1.382
- C11:C12: 1.390
- C12:C6: 1.396
- C2-H13: 1.081
- C3-H14: 1.080
- C4-H15: 1.095
- C7-H16: 1.080
- C8-H17: 1.080
- C11-H18: 1.080
- C12-H19: 1.081

angle: value (degrees)
- F1-C2-C3: 121.8
- C2-C3-C4: 120.2
- C3-C4-N5: 120.9
- C4-N5-C6: 117.9
- N5-C6-C7: 117.7
- N5-C6-C12: 122.9
- C7-C6-C12: 119.4
- C6-C7-C8: 120.6
- C7-C8-C9: 118.6
- C8-C9-F10: 118.9
- C8-C9-C11: 122.2
- F10-C9-C11: 118.9
- C9-C11-C12: 118.6
- C11-C12-C6: 120.5